## Computed reaction energies (gas phase, 298.15 K, machine-learned potential, ±0.8 kcal/mol)

reaction: heat of reaction (kcal/mol), Gibbs energy of reaction (kcal/mol)
- O=CCOC1CCSCC1NOC=O + C#N -> N#CC(O)COC1CCSCC1NOC=O: -13.6, -2.4
- O=CCOC1CCSCC1NOC=O + [H][H] -> O=CONC1CSCCC1OCCO: -19.6, -11.2
- O=CCOC1CCSCC1NOC=O + ClCl -> O=CCOC1C(Cl)CSCC1NOC=O + Cl: -30.3, -29.5
- O=CCOC1CCSCC1NOC=O + OO -> O=CONC1CSCCC1OCC(=O)O + O: -88.7, -87.3